Conformers of CCO[C@@H](C)Cc1conn1, computed (gas phase, atoms numbered as in the SMILES, hydrogens last, machine-learned potential, ±0.4 kJ/mol)

conformer: shape, energy above the lowest (kJ/mol)
1: C1-C2-O3-C4 -180°; C2-O3-C4-C5 83°; O3-C4-C6-C7 64°; C4-C6-C7-C8 -76°, 0.0
2: C1-C2-O3-C4 175°; C2-O3-C4-C5 79°; O3-C4-C6-C7 63°; C4-C6-C7-C8 -90°, 0.3
3: C1-C2-O3-C4 173°; C2-O3-C4-C5 70°; O3-C4-C6-C7 -64°; C4-C6-C7-C8 60°, 1.5
4: C1-C2-O3-C4 177°; C2-O3-C4-C5 79°; O3-C4-C6-C7 177°; C4-C6-C7-C8 117°, 4.2